## Electron affinities of radicals, computed (isolated molecules, 298.15 K, machine-learned potential, ±3 kJ/mol)

radical: anion | electron affinity (kJ/mol)
[CH2]S(=O)(=O)c1cccc2cc([N+](=O)[O-])[nH]c12: [CH2-]S(=O)(=O)c1cccc2cc([N+](=O)[O-])[nH]c12 | 277.0
CS(=O)(=O)c1cccc2c1[N]C([N+](=O)[O-])=C2: CS(=O)(=O)c1cccc2cc([N+](=O)[O-])[n-]c12 | 379.4